Calculated isomers (isolated molecules, 298.15 K):

**C10H12O2 (±0.9 kJ/mol)**

| isomer | enthalpy above the lowest of these (kJ/mol) |
| --- | --- |
| OC/C=C/COc1ccccc1 | 0 |
| OC/C=C\COc1ccccc1 | 6 |

**C8H12N4O4S2 (±3 kJ/mol)**

| isomer | enthalpy above the lowest of these (kJ/mol) |
| --- | --- |
| COc1nc2c([nH]1)[C@@H](/C=N\O)N[C@H](S(C)(=O)=O)S2 | 0 |
| O=S(=O)(Nc1nnno1)[C@@]12OCC[C@@H]1CCCS2 | 8 |
| O=S(=O)(c1nnsn1)[C@@H]1NC[C@H]1CC1OCCO1 | 73 |

**C17H22N2O4S (±1.4 kJ/mol)**

| isomer | enthalpy above the lowest of these (kJ/mol) |
| --- | --- |
| CCO[C@@H]1COc2c(n[nH]c2C)[C@@H](Cc2cc(O)sc2CC=O)C1 | 0 |
| CCO[C@@H]1COc2c(n[nH]c2C)[C@H](Cc2cc(O)sc2CC=O)C1 | 5 |

**C21H34ClFO (±1.4 kJ/mol)**

| isomer | enthalpy above the lowest of these (kJ/mol) |
| --- | --- |
| CC(=O)[C@@H]1CC[C@@]2(F)CCC[C@@]2(C(C)C)[C@H]1C[C@@H]1CCC[C@@H](Cl)C1 | 0 |
| CC(=O)[C@@H]1CC[C@]2(F)CCC[C@@]2(C(C)C)[C@@H]1C[C@H]1CCC[C@H](Cl)C1 | 31 |

**C10H11N (±2 kJ/mol)**

| isomer | enthalpy above the lowest of these (kJ/mol) |
| --- | --- |
| CC(C)c1ccccc1C#N | 0 |
| Cc1ccc(CCC#N)cc1 | 3 |
| C=C(c1ccncc1)C1CC1 | 149 |
| N[C@@H]1[C@@H]2[C@@H](c3ccccc3)[C@H]12 | 211 |
| C#CC[C@@H]1C=CCC[C@H]1C#N | 215 |
| C#C/C=C\N[C@@H](C#CC)C=C | 440 |

**C16H18N4O3S (±1.4 kJ/mol)**

| isomer | enthalpy above the lowest of these (kJ/mol) |
| --- | --- |
| O=C(Nc1ncccc1COc1nccs1)[C@@H]1CC[C@H](/C=N/O)C1 | 0 |
| O=C(Nc1ncccc1COc1nccs1)[C@@H]1CC[C@@H](/C=N/O)C1 | 3 |
| O=C(Nc1ncccc1COc1nccs1)[C@@H]1CC[C@H](/C=N\O)C1 | 3 |
| O=C(Nc1ncccc1COc1nccs1)[C@@H]1CC[C@@H](/C=N\O)C1 | 6 |